## House of single atoms of Li, Li16, calculated

Start (Å):
Li (-3.62, -0.09, -0.01); Li (-2.00, 0.08, -0.01); Li (-0.26, -0.06, 0.01); Li (1.56, -0.04, 0.02); Li (3.22, 0.10, -0.07); Li (3.68, 1.24, -0.10); Li (3.75, 2.93, 0.02); Li (3.80, 4.70, -0.07); Li (2.59, 5.95, -0.08); Li (1.42, 7.45, 0.02); Li (0.14, 8.46, 0.05); Li (-1.08, 7.70, 0.10); Li (-2.29, 6.29, 0.05); Li (-3.41, 5.18, -0.06); Li (-3.72, 3.45, -0.06); Li (-3.72, 1.72, 0.01)

Relaxed: Li16
Energy released: 33.9 eV, ±2%

Heated to 2200 K, 1.5 ps at each temperature: Li8, 3 Li2 and 2 Li

## Snake of single atoms of Al, Al12

Start (Å):
Al -0.06 0.12 -0.04
Al 0.85 1.54 0.09
Al 2.35 2.27 -0.05
Al 3.53 1.22 0.04
Al 4.53 -0.30 0.02
Al 5.48 -1.75 -0.05
Al 6.95 -2.43 0.03
Al 8.11 -1.10 -0.03
Al 9.12 0.47 -0.01
Al 10.05 1.87 0.01
Al 11.57 2.14 -0.02
Al 12.55 0.77 0.03

Relaxed: Al12
Energy released: 6665 kJ/mol, ±2%

Relaxed positions (Å):
Al 4.89 -0.66 0.95
Al 5.33 1.96 1.23
Al 4.98 3.39 -1.18
Al 4.29 0.97 -1.07
Al 5.88 -0.87 -1.81
Al 5.42 -3.02 -0.13
Al 7.33 -3.16 -1.88
Al 7.61 -1.38 0.14
Al 7.09 1.14 -0.56
Al 7.11 3.75 0.09
Al 7.94 2.54 2.12
Al 7.15 0.15 2.11